Computed conformers (isolated molecules, atoms numbered as in the SMILES, hydrogens last, machine-learned potential, ±0.004 eV):

**c1cnnc(CO[C@H]2COC[C@H]3CCCC[C@H]32)c1**

| conformer | shape | energy above the lowest (eV) |
| --- | --- | --- |
| 1 | N4-C5-C6-O7 -117°; C5-C6-O7-C8 85°; C6-O7-C8-C9 156° | 0.000 |
| 2 | N4-C5-C6-O7 -169°; C5-C6-O7-C8 -176°; C6-O7-C8-C9 80° | 0.031 |
| 3 | N4-C5-C6-O7 138°; C5-C6-O7-C8 -71°; C6-O7-C8-C9 164° | 0.038 |
| 4 | N4-C5-C6-O7 -140°; C5-C6-O7-C8 74°; C6-O7-C8-C9 81° | 0.040 |
| 5 | N4-C5-C6-O7 -120°; C5-C6-O7-C8 76°; C6-O7-C8-C9 150° | 0.041 |

**c1cnnc(CO[C@H]2COC[C@H]3CCCC[C@@H]32)c1**

| conformer | shape | energy above the lowest (eV) |
| --- | --- | --- |
| 1 | N4-C5-C6-O7 126°; C5-C6-O7-C8 -73°; C6-O7-C8-C9 115°; O7 on C8 equatorial; C13 on C12 equatorial; C16 on C17 equatorial; C11 on C12 equatorial; C8 on C17 equatorial | 0.000 |
| 2 | N4-C5-C6-O7 -170°; C5-C6-O7-C8 -173°; C6-O7-C8-C9 124°; O7 on C8 equatorial; C13 on C12 equatorial; C16 on C17 equatorial; C11 on C12 equatorial; C8 on C17 equatorial | 0.001 |
| 3 | N4-C5-C6-O7 -175°; C5-C6-O7-C8 -164°; C6-O7-C8-C9 -60°; O7 on C8 equatorial; C13 on C12 equatorial; C16 on C17 equatorial; C11 on C12 equatorial; C8 on C17 equatorial | 0.058 |
| 4 | N4-C5-C6-O7 -142°; C5-C6-O7-C8 92°; C6-O7-C8-C9 -58°; O7 on C8 equatorial; C13 on C12 equatorial; C16 on C17 equatorial; C11 on C12 equatorial; C8 on C17 equatorial | 0.067 |
| 5 | N4-C5-C6-O7 -127°; C5-C6-O7-C8 72°; C6-O7-C8-C9 79° | 0.223 |

**c1cnnc(CSc2cocn2)c1**

| conformer | shape | energy above the lowest (eV) |
| --- | --- | --- |
| 1 | N4-C5-C6-S7 -124°; C5-C6-S7-C8 68°; C6-S7-C8-C9 3° | 0.000 |
| 2 | N4-C5-C6-S7 -89°; C5-C6-S7-C8 -68°; C6-S7-C8-C9 131° | 0.001 |
| 3 | N4-C5-C6-S7 101°; C5-C6-S7-C8 -66°; C6-S7-C8-C9 112° | 0.023 |
| 4 | N4-C5-C6-S7 -113°; C5-C6-S7-C8 -106°; C6-S7-C8-C9 -134° | 0.038 |